# Electron affinities of radicals, calculated (isolated molecules, 298.15 K, ±2 kJ/mol)

radical	anion	electron affinity (kJ/mol)
O=C(S)[CH]S	O=C(S)[CH-]S	201.3
O=C(S)[CH]c1ccc(F)cc1	O=C(S)[CH-]c1ccc(F)cc1	235.7
O=C(S)[CH]c1ccc(Cl)cc1	O=C(S)[CH-]c1ccc(Cl)cc1	246.8
O=C(S)[CH][SiH3]	O=C(S)[CH-][SiH3]	262.5
O=C(S)[CH]c1ccc(C(F)(F)F)cc1	O=C(S)[CH-]c1ccc(C(F)(F)F)cc1	269.4
O=C([S])C[SiH3]	O=C([S-])C[SiH3]	294.6
O=C([S])CS	O=C([S-])CS	302.0
O=C([S])Cc1ccc(F)cc1	O=C([S-])Cc1ccc(F)cc1	302.1
O=C([S])Cc1ccc(Cl)cc1	O=C([S-])Cc1ccc(Cl)cc1	306.3
O=C([S])Cc1ccc(C(F)(F)F)cc1	O=C([S-])Cc1ccc(C(F)(F)F)cc1	316.2
O=C([S])C[N+](=O)[O-]	O=C([S-])C[N+](=O)[O-]	351.7